Reaction energies (computed, isolated molecules, 298.15 K, ±2 to 5 kJ/mol):

| reaction | reaction enthalpy (kJ/mol) |
| --- | --- |
| CC(=O)c1cnoc1 + water, O → CC(O)(O)c1cnoc1 | -15.1 |
| CC(=O)c1cnoc1 + chlorine, ClCl → CC(=O)c1conc1Cl + hydrogen chloride, Cl | -105.4 |
| CC(=O)c1cnoc1 + nitric acid, O[N+](=O)[O-] → CC(=O)c1conc1[N+](=O)[O-] + water, O | -74.3 |
| CC(=O)c1cnoc1 + nitric acid, O[N+](=O)[O-] → CC(=O)c1cnoc1[N+](=O)[O-] + water, O | -70.6 |
| CC(=O)c1cnoc1 + methane, C → ethane, CC + O=Cc1cnoc1 | 40.5 |
| CC(=O)c1cnoc1 + hydrogen, [H][H] → CC(O)c1cnoc1 | -50.5 |
| CC(=O)c1cnoc1 + methylamine, CN → CN=C(C)c1cnoc1 + water, O | -6.4 |
| CC(=O)c1cnoc1 + chlorine, ClCl → O=C(CCl)c1cnoc1 + hydrogen chloride, Cl | -102.7 |
| CC(=O)c1cnsc1 + water, O → CC(O)(O)c1cnsc1 | -14.0 |
| CC(=O)c1cnsc1 + hydrogen cyanide, C#N → CC(O)(C#N)c1cnsc1 | -31.0 |
| CC(=O)c1cnsc1 + hydrogen, [H][H] → CC(O)c1cnsc1 | -49.9 |
| CC(=O)c1cnsc1 + chlorine, ClCl → CC(=O)c1csnc1Cl + hydrogen chloride, Cl | -111.8 |
| CC(=O)c1cnsc1 + hydroxylamine, NO → CC(=NO)c1cnsc1 + water, O | -42.7 |
| CC(=O)c1cnsc1 + methane, C → acetaldehyde, CC=O + Cc1cnsc1 | 40.9 |
| CC(=O)c1cnsc1 + chlorine, ClCl → CC(=O)c1cnsc1Cl + hydrogen chloride, Cl | -98.9 |
| CC(=O)c1cnsn1 + methane, C → acetaldehyde, CC=O + Cc1cnsn1 | 33.9 |
| CC(=O)c1cnsn1 + methylamine, CN → CN=C(C)c1cnsn1 + water, O | -11.0 |
| CC(=O)c1cnsn1 + nitric acid, O[N+](=O)[O-] → CC(=O)c1nsnc1[N+](=O)[O-] + water, O | -75.2 |
| CC(=O)c1cnsn1 + chlorine, ClCl → CC(=O)c1nsnc1Cl + hydrogen chloride, Cl | -102.1 |
| CC(=O)c1cnsn1 + hydrogen cyanide, C#N → CC(O)(C#N)c1cnsn1 | -30.3 |
| CC(=O)c1cnsn1 + water, O → CC(O)(O)c1cnsn1 | -13.7 |
| CC(=O)c1cnsn1 + hydrogen, [H][H] → CC(O)c1cnsn1 | -56.6 |
| CC(=O)c1cnsn1 + methanol, CO → COC(C)(O)c1cnsn1 | -33.4 |
| CC(=O)c1coc(Cl)c1C(F)(F)F + methanol, CO → COC(C)(O)c1coc(Cl)c1C(F)(F)F | -37.9 |
| CC(=O)c1coc(Cl)c1C(F)(F)F + chlorine, ClCl → CC(=O)c1c(Cl)oc(Cl)c1C(F)(F)F + hydrogen chloride, Cl | -101.5 |
| CC(=O)c1coc(Cl)c1C(F)(F)F + methane, C → ethane, CC + O=Cc1coc(Cl)c1C(F)(F)F | 40.6 |
| CC(=O)c1coc(Cl)c1C(F)(F)F + methane, C → CC(=O)c1coc(Cl)c1C + fluoroform, FC(F)F | -8.4 |
| CC(=O)c1coc(Cl)c1C(F)(F)F + water, O → CC(O)(O)c1coc(Cl)c1C(F)(F)F | -19.8 |
| CC(=O)c1coc(Cl)c1C(F)(F)F + hydroxylamine, NO → CC(=NO)c1coc(Cl)c1C(F)(F)F + water, O | -47.7 |
| CC(=O)c1coc(Cl)c1C(F)(F)F + methylamine, CN → CN=C(C)c1coc(Cl)c1C(F)(F)F + water, O | -5.2 |
| CC(=O)c1coc(S(=O)(=O)c2cncc3c2CCC3)c1 + water, O → CC(O)(O)c1coc(S(=O)(=O)c2cncc3c2CCC3)c1 | -14.8 |
| CC(=O)c1coc(S(=O)(=O)c2cncc3c2CCC3)c1 + methylamine, CN → CN=C(C)c1coc(S(=O)(=O)c2cncc3c2CCC3)c1 + water, O | -5.3 |
| CC(=O)c1coc(S(=O)(=O)c2cncc3c2CCC3)c1 + chlorine, ClCl → CC(=O)c1coc(S(=O)(=O)c2cncc3c2CCC3)c1Cl + hydrogen chloride, Cl | -93.2 |
| CC(=O)c1coc(S(=O)(=O)c2cncc3c2CCC3)c1 + chlorine, ClCl → CC(=O)c1coc(S(=O)(=O)c2cncc3c2CCC3Cl)c1 + hydrogen chloride, Cl | -124.4 |
| CC(=O)c1coc(S(=O)(=O)c2cncc3c2CCC3)c1 + chlorine, ClCl → CC(=O)c1coc(S(=O)(=O)c2cncc3c2C(Cl)CC3)c1 + hydrogen chloride, Cl | -122.1 |
| CC(=O)c1coc(S(=O)(=O)c2cncc3c2CCC3)c1 + methanol, CO → COC(C)(O)c1coc(S(=O)(=O)c2cncc3c2CCC3)c1 | -34.0 |
| CC(=O)c1coc(S(=O)(=O)c2cncc3c2CCC3)c1 + hydrogen, [H][H] → CC(O)c1coc(S(=O)(=O)c2cncc3c2CCC3)c1 | -51.0 |
| CC(=O)c1coc(S(=O)(=O)c2cncc3c2CCC3)c1 + chlorine, ClCl → CC(=O)c1coc(S(=O)(=O)c2c(Cl)ncc3c2CCC3)c1 + hydrogen chloride, Cl | -105.3 |
| CC(=O)c1conn1 + water, O → CC(O)(O)c1conn1 | -7.1 |
| CC(=O)c1conn1 + chlorine, ClCl → O=C(CCl)c1conn1 + hydrogen chloride, Cl | -95.6 |
| CC(=O)c1conn1 + nitric acid, O[N+](=O)[O-] → CC(=O)c1nnoc1[N+](=O)[O-] + water, O | -52.6 |
| CC(=O)c1conn1 + methylamine, CN → CN=C(C)c1conn1 + water, O | 1.1 |
| CC(=O)c1conn1 + chlorine, ClCl → CC(=O)c1nnoc1Cl + hydrogen chloride, Cl | -98.2 |
| CC(=O)c1conn1 + methane, C → ethane, CC + O=Cc1conn1 | 46.1 |
| CC(=O)c1conn1 + hydroxylamine, NO → CC(=NO)c1conn1 + water, O | -51.8 |
| CC(=O)c1conn1 + hydrogen cyanide, C#N → CC(O)(C#N)c1conn1 | -23.5 |